**Tautomeric equilibria (calculated, gas phase, 298.15 K, machine-learned potential, ±0.6 kcal/mol)**

{"tautomer_a": "CC(C)(C)CCC1=CC(=O)CC=C1", "tautomer_b": "CC(C)(C)CCc1cccc(O)c1", "delta_h_a_to_b_kcal_per_mol": -16.5, "delta_g_a_to_b_kcal_per_mol": -15.8}
{"tautomer_a": "CC(C)(C)CCC1=CC=CC(=O)C1", "tautomer_b": "CC(C)(C)CCc1cccc(O)c1", "delta_h_a_to_b_kcal_per_mol": -17.0, "delta_g_a_to_b_kcal_per_mol": -16.3}
{"tautomer_a": "CC(C)(C)CCC1=CC(=O)C=CC1", "tautomer_b": "CC(C)(C)CCc1cccc(O)c1", "delta_h_a_to_b_kcal_per_mol": -15.4, "delta_g_a_to_b_kcal_per_mol": -15.1}
{"tautomer_a": "CC(C)(C)CC=C1C=C(O)C=CC1", "tautomer_b": "CC(C)(C)CCc1cccc(O)c1", "delta_h_a_to_b_kcal_per_mol": -27.4, "delta_g_a_to_b_kcal_per_mol": -27.1}